# Reaction energies (computed, gas phase, 298.15 K, machine-learned potential, ±3 kJ/mol)

reaction: type | heat of reaction (kJ/mol)
- CCC(O)CC(C)(C)C -> CCC=CC(C)(C)C + water, O: loss of water | 36.0
- CCC(O)CC(C)(C)C + chlorine, ClCl -> CCC(O)CC(C)(C)CCl + hydrogen chloride, Cl: chlorination of a saturated carbon | -121.5
- CCC(O)CC(F)(F)F + chlorine, ClCl -> CCC(O)C(Cl)C(F)(F)F + hydrogen chloride, Cl: chlorination of a saturated carbon | -100.1
- CCC(O)CC(F)(F)F -> CCC(=O)CC(F)(F)F + hydrogen, [H][H]: loss of hydrogen from the alcohol | 70.5